Computed bonds broken and formed (gas phase, 298.15 K, bond dissociation enthalpies in kcal/mol, ±0.5 kcal/mol)

OCC1=NCCO1 + methane (C) → methanol (CO) + CC1=NCCO1; broken O-C in OCC1=NCCO1 86.7, C-H in methane (C) 104.7; formed O-C in methanol (CO) 91.8, C-H in CC1=NCCO1 94.8; ΔH 191.4 - 186.6 = 4.8 kcal/mol